# Conformers (calculated, gas phase, atoms numbered as in the SMILES, hydrogens last, ±0.1 kcal/mol)

## OC/C=C/OO

conformer: shape | energy above the lowest (kcal/mol)
- 1: H7-O1-C2-C3 -51°; O1-C2-C3-C4 117°; C3-C4-O5-O6 2°; C4-O5-O6-H12 -112° | 0.00
- 2: H7-O1-C2-C3 -68°; O1-C2-C3-C4 -10°; C3-C4-O5-O6 -1°; C4-O5-O6-H12 112° | 1.02
- 3: H7-O1-C2-C3 168°; O1-C2-C3-C4 116°; C3-C4-O5-O6 -1°; C4-O5-O6-H12 103° | 1.16
- 4: H7-O1-C2-C3 -52°; O1-C2-C3-C4 113°; C3-C4-O5-O6 -155°; C4-O5-O6-H12 106° | 1.26
- 5: H7-O1-C2-C3 -169°; O1-C2-C3-C4 -116°; C3-C4-O5-O6 -2°; C4-O5-O6-H12 112° | 1.48

## C#CCC(=C)CO/C=C/C(=O)OC

- 1: C2-C3-C4-C5 -1°; C3-C4-C6-O7 44°; C4-C6-O7-C8 74°; C6-O7-C8-C9 -1°; C8-C9-C10-O11 1° | 0.00
- 2: C2-C3-C4-C5 1°; C3-C4-C6-O7 -56°; C4-C6-O7-C8 178°; C6-O7-C8-C9 1°; C8-C9-C10-O11 180° | 0.25
- 3: C2-C3-C4-C5 -122°; C3-C4-C6-O7 56°; C4-C6-O7-C8 -177°; C6-O7-C8-C9 -1°; C8-C9-C10-O11 -179° | 0.28
- 4: C2-C3-C4-C5 -123°; C3-C4-C6-O7 178°; C4-C6-O7-C8 -180°; C6-O7-C8-C9 0°; C8-C9-C10-O11 1° | 0.30

## C#CCC(=C)CO/C=C\C(=O)OC

- 1: C2-C3-C4-C5 1°; C3-C4-C6-O7 54°; C4-C6-O7-C8 74°; C6-O7-C8-C9 -154°; C8-C9-C10-O11 12° | 0.00
- 2: C2-C3-C4-C5 1°; C3-C4-C6-O7 54°; C4-C6-O7-C8 74°; C6-O7-C8-C9 -160°; C8-C9-C10-O11 -173° | 0.65
- 3: C2-C3-C4-C5 122°; C3-C4-C6-O7 -52°; C4-C6-O7-C8 171°; C6-O7-C8-C9 -175°; C8-C9-C10-O11 2° | 0.71
- 4: C2-C3-C4-C5 -123°; C3-C4-C6-O7 178°; C4-C6-O7-C8 177°; C6-O7-C8-C9 -180°; C8-C9-C10-O11 1° | 1.21

## C=C(CCl)CO/C=C/[Si](C)(C)C

- 1: C1-C2-C3-Cl4 -116°; C1-C2-C5-O6 -125°; C2-C5-O6-C7 -176°; C5-O6-C7-C8 -1°; C7-C8-Si9-C10 1° | 0.00
- 2: C1-C2-C3-Cl4 -116°; C1-C2-C5-O6 0°; C2-C5-O6-C7 179°; C5-O6-C7-C8 1°; C7-C8-Si9-C10 123° | 0.67
- 3: C1-C2-C3-Cl4 -120°; C1-C2-C5-O6 -10°; C2-C5-O6-C7 -81°; C5-O6-C7-C8 6°; C7-C8-Si9-C10 123° | 1.23
- 4: C1-C2-C3-Cl4 109°; C1-C2-C5-O6 110°; C2-C5-O6-C7 99°; C5-O6-C7-C8 -3°; C7-C8-Si9-C10 121° | 1.43

## C=C(CCl)CO/C=C\[Si](C)(C)C

- 1: C1-C2-C3-Cl4 120°; C1-C2-C5-O6 132°; C2-C5-O6-C7 -68°; C5-O6-C7-C8 166°; C7-C8-Si9-C10 -59° | 0.00
- 2: C1-C2-C3-Cl4 -119°; C1-C2-C5-O6 -130°; C2-C5-O6-C7 179°; C5-O6-C7-C8 166°; C7-C8-Si9-C10 -64° | 0.86
- 3: C1-C2-C3-Cl4 -116°; C1-C2-C5-O6 -125°; C2-C5-O6-C7 -158°; C5-O6-C7-C8 -166°; C7-C8-Si9-C10 -179° | 0.93
- 4: C1-C2-C3-Cl4 115°; C1-C2-C5-O6 0°; C2-C5-O6-C7 -180°; C5-O6-C7-C8 169°; C7-C8-Si9-C10 -177° | 1.67

## COO/C=C/CCN

- 1: C1-O2-O3-C4 105°; O2-O3-C4-C5 0°; C4-C5-C6-C7 -112°; C5-C6-C7-N8 65°; C6-C7-N8-H18 -54° | 0.00
- 2: C1-O2-O3-C4 -123°; O2-O3-C4-C5 0°; C4-C5-C6-C7 -113°; C5-C6-C7-N8 65°; C6-C7-N8-H18 -178° | 0.04
- 3: C1-O2-O3-C4 -102°; O2-O3-C4-C5 1°; C4-C5-C6-C7 111°; C5-C6-C7-N8 59°; C6-C7-N8-H18 172° | 0.56
- 4: C1-O2-O3-C4 104°; O2-O3-C4-C5 0°; C4-C5-C6-C7 -117°; C5-C6-C7-N8 180°; C6-C7-N8-H18 66° | 0.74
- 5: C1-O2-O3-C4 105°; O2-O3-C4-C5 -1°; C4-C5-C6-C7 116°; C5-C6-C7-N8 179°; C6-C7-N8-H18 177° | 0.75